Conformers, computed (isolated molecules, atoms numbered as in the SMILES, hydrogens last, machine-learned potential, ±0.1 kcal/mol)

C=C(C)[C@H]1C(=O)NC(=O)[C@H]1CC(=O)O:

| conformer | shape | relative energy (kcal/mol) |
| --- | --- | --- |
| 1 | C1-C2-C4-C5 137°; C8-C10-C11-C12 -169°; C10-C11-C12-O13 9°; C11-C12-O14-H25 -179° | 0.00 |
| 2 | C1-C2-C4-C5 -66°; C8-C10-C11-C12 -178°; C10-C11-C12-O13 3°; C11-C12-O14-H25 -180° | 1.54 |
| 3 | C1-C2-C4-C5 -21°; C8-C10-C11-C12 58°; C10-C11-C12-O13 -13°; C11-C12-O14-H25 178° | 1.92 |
| 4 | C1-C2-C4-C5 134°; C8-C10-C11-C12 -78°; C10-C11-C12-O13 -29°; C11-C12-O14-H25 178° | 2.03 |

C=C(C)[C@H]1C(=O)NC(=O)[C@@H]1N:

| conformer | shape | relative energy (kcal/mol) |
| --- | --- | --- |
| 1 | C1-C2-C4-C5 133°; C8-C10-N11-H20 44° | 0.00 |
| 2 | C1-C2-C4-C5 -3°; C8-C10-N11-H20 44° | 1.07 |
| 3 | C1-C2-C4-C5 -121°; C8-C10-N11-H20 -61° | 1.34 |
| 4 | C1-C2-C4-C5 134°; C8-C10-N11-H20 -177° | 2.52 |
| 5 | C1-C2-C4-C5 -116°; C8-C10-N11-H20 -172° | 3.27 |

C=C(C)[C@H]1C(=O)NC(=O)[C@H]1OC:

| conformer | shape | relative energy (kcal/mol) |
| --- | --- | --- |
| 1 | C1-C2-C4-C5 139°; C8-C10-O11-C12 -78° | 0.00 |
| 2 | C1-C2-C4-C5 125°; C8-C10-O11-C12 -162° | 0.30 |
| 3 | C1-C2-C4-C5 -5°; C8-C10-O11-C12 -77° | 0.58 |
| 4 | C1-C2-C4-C5 -91°; C8-C10-O11-C12 -173° | 1.49 |
| 5 | C1-C2-C4-C5 135°; C8-C10-O11-C12 -148° | 1.62 |

C=C(C)[C@H]1C(=O)NC(=O)[C@@H]1OC:

| conformer | shape | relative energy (kcal/mol) |
| --- | --- | --- |
| 1 | C1-C2-C4-C5 -96°; C8-C10-O11-C12 75° | 0.00 |
| 2 | C1-C2-C4-C5 127°; C8-C10-O11-C12 77° | 0.05 |
| 3 | C1-C2-C4-C5 -93°; C8-C10-O11-C12 164° | 1.80 |
| 4 | C1-C2-C4-C5 -8°; C8-C10-O11-C12 -51° | 1.90 |